Reaction enthalpies from bond strengths (calculated, isolated molecules, 298.15 K, bond dissociation enthalpies in kJ/mol, ±2 kJ/mol)

NC(=O)CC#CCC=O + O -> O=CCC#CO + CC(N)=O; broken C-C in NC(=O)CC#CCC=O 522, O-H in O 496; formed C-O in O=CCC#CO 510, C-H in CC(N)=O 412; ΔH 1018 - 922 = 96 kJ/mol